Conformers (calculated, gas phase, atoms numbered as in the SMILES, hydrogens last, machine-learned potential, ±0.4 kJ/mol):

**N[C@H]1C[C@H]2CCC[C@@H]1C2**

conformer,shape,ΔE (kJ/mol)
1,H10-N1-C2-C3 62°; C3 on C4 axial; C2 on C8 axial,0.0
2,H10-N1-C2-C3 54°,22.1
3,H10-N1-C2-C3 -59°,23.0
4,H10-N1-C2-C3 -44°,25.7

**CC[SiH2]CCC(C)=O**

conformer,shape,ΔE (kJ/mol)
1,C1-C2-Si3-C4 -61°; C2-Si3-C4-C5 -178°; Si3-C4-C5-C6 179°; C4-C5-C6-C7 -180°,0.0
2,C1-C2-Si3-C4 57°; C2-Si3-C4-C5 58°; Si3-C4-C5-C6 -180°; C4-C5-C6-C7 -178°,0.1
3,C1-C2-Si3-C4 180°; C2-Si3-C4-C5 180°; Si3-C4-C5-C6 180°; C4-C5-C6-C7 180°,0.2
4,C1-C2-Si3-C4 -178°; C2-Si3-C4-C5 -56°; Si3-C4-C5-C6 80°; C4-C5-C6-C7 -168°,0.3
5,C1-C2-Si3-C4 -57°; C2-Si3-C4-C5 -167°; Si3-C4-C5-C6 76°; C4-C5-C6-C7 -169°,1.7

**Cl[C@H]1CCCC[C@H]1Br**

conformer,shape,ΔE (kJ/mol)
1,Cl1 on C2 axial; Br8 on C7 equatorial,0.0
2,differs in other angles,26.8